Dissociation curves, computed (gas phase, molecules kept rigid in the shapes that they have in contact, zero with the same shapes far apart, from a machine-learned potential, ±0.004 eV)

formate, O=C[O-] and glyoxal, O=CC=O, O···C

distance (Å): interaction energy (eV)
1.99: -0.701
2.19: -0.979
2.39: -1.047
2.59: -1.008
2.79: -0.923
3.09: -0.774
3.39: -0.637
3.89: -0.461
4.39: -0.341
5.39: -0.198
6.39: -0.124
8.39: -0.063

CC(=O)C(C)C and trimethylamine, CN(C)C, C···N

3.06: -0.113
3.26: -0.185
3.46: -0.201
3.66: -0.192
3.86: -0.171
4.16: -0.137
4.46: -0.105
4.96: -0.066
5.46: -0.042
6.46: -0.018
7.46: -0.009
9.46: -0.003

fluoroform, FC(F)F and ethylene glycol, OCCO, C···O

2.67: -0.089
2.87: -0.194
3.07: -0.217
3.27: -0.204
3.47: -0.179
3.77: -0.140
4.07: -0.106
4.57: -0.068
5.07: -0.045
6.07: -0.022
7.07: -0.012
9.07: -0.005

O=CCO and 2-pyridone, O=c1cccc[nH]1, O···H

1.49: -0.166
1.69: -0.411
1.89: -0.464
2.09: -0.436
2.29: -0.379
2.59: -0.290
2.89: -0.217
3.39: -0.135
3.89: -0.088
4.89: -0.043
5.89: -0.023
7.89: -0.010